# Computed reaction enthalpies from bond strengths (isolated molecules, 298.15 K, bond dissociation enthalpies in kJ/mol, ±2 kJ/mol)

O=Cc1cccc(OCF)c1 + O → O=Cc1cccc(OCO)c1 + F; broken C-F in O=Cc1cccc(OCF)c1 481.1, O-H in O 496.4; formed C-O in O=Cc1cccc(OCO)c1 410.9, F-H in F 570.3; ΔH 977.5 - 981.2 = -3.7 kJ/mol